Geometry and vibrations (computed, isolated molecules, Å, at the energy minimum)

C[C@@H]1CCC[C@@](CN)(CO)[C@@H](N[C@@H](Cl)c2cnccn2)C1, C15H25ClN4O:

46
C[C@@H]1CCC[C@@](CN)(CO)[C@@H](N[C@@H](Cl)c2cnccn2)C1 C15H25ClN4O
N 3.3684 -4.2198 -1.3352
H -1.7073 0.1823 3.1748
C -0.0880 1.0959 -2.0502
H 0.8183 2.7511 -3.1339
H -1.0679 3.0000 0.9408
H 3.9188 -2.2379 -1.5163
O 0.2935 0.2797 3.3847
C -2.1628 0.3825 0.5328
H -3.1073 2.7768 1.9609
H -0.8847 2.9851 -2.7463
C -2.3905 1.0008 -0.8466
H -2.2251 3.1978 3.2543
C 2.1585 -2.4523 -0.2908
N 1.2634 -3.2738 0.2532
C 1.4322 -4.5720 0.0089
H 1.1610 1.1226 1.2082
H 2.5263 -0.3593 -0.7092
C -1.4620 0.4245 -1.9169
H -1.3250 -0.6368 -1.7028
N 0.6874 -0.6287 0.1805
H 0.7160 -5.2530 0.4480
H -2.1154 -0.7042 0.4075
H -0.8440 -1.0812 2.3109
N -2.3462 2.4805 2.5550
H -0.4223 1.8858 -4.0458
C 3.2025 -2.9237 -1.0820
C -1.1115 2.3113 1.7853
H -0.2688 2.5433 2.4366
C -0.9299 0.8573 1.3052
C 2.4781 -5.0415 -0.7775
H 1.5706 1.8241 -0.9278
C 0.5087 1.6328 -0.7449
H 2.5979 -6.0994 -0.9659
C -0.8251 -0.0172 2.5704
C -0.1441 2.2438 -3.0548
H 0.1779 -1.3281 0.7010
C 1.9994 -0.9931 -0.0038
H -3.0275 0.5690 1.1734
H 0.5958 0.3392 -2.4450
H -1.9520 0.4809 -2.8916
C 0.3911 0.7642 0.5137
H -3.4223 0.7951 -1.1367
Cl 3.0967 -0.7083 1.5679
H 1.0842 -0.1028 2.9908
H -2.3030 2.0912 -0.8058
H 0.0858 2.6153 -0.5352

Frequencies (harmonic, cm-1): 21, 33, 46, 53, 68, 79, 97, 114, 134, 149, 170, 188, 216, 227, 241, 244, 256, 272, 295, 328, 333, 350, 366, 388, 403, 419, 446, 460, 461, 505, 517, 566, 573, 601, 625, 674, 693, 712, 758, 776, 788, 822, 835, 864, 869, 881, 889, 901, 939, 951, 955, 984, 994, 998, 1015, 1032, 1038, 1068, 1073, 1077, 1100, 1101, 1115, 1144, 1152, 1171, 1184, 1192, 1201, 1205, 1230, 1245, 1248, 1254, 1264, 1282, 1306, 1318, 1320, 1330, 1354, 1363, 1368, 1373, 1383, 1393, 1395, 1397, 1410, 1416, 1422, 1427, 1429, 1448, 1489, 1492, 1498, 1504, 1505, 1508, 1510, 1513, 1514, 1546, 1585, 1631, 1664, 2993, 3002, 3014, 3017, 3020, 3023, 3025, 3033, 3040, 3065, 3069, 3075, 3086, 3094, 3101, 3108, 3115, 3140, 3177, 3183, 3200, 3525, 3568, 3611, 3774
Zero-point energy: 10.897 eV
Entropy at 298.15 K (vibrations below 60 cm^-1 counted as 60): 631.2 J/(mol K)
Rotational constants (GHz): 0.412, 0.190, 0.163

C[C@@H]1CCC[C@@](CN)(CO)[C@@H](N[C@H](Cl)c2cnccn2)C1, C15H25ClN4O:

46
C[C@@H]1CCC[C@@](CN)(CO)[C@@H](N[C@H](Cl)c2cnccn2)C1 C15H25ClN4O
N -0.7826 0.8318 0.4114
H -0.8773 -2.8203 -2.2708
C 2.0707 -1.4588 1.6344
O -0.6058 -3.2457 -1.4427
H -0.0171 -1.1766 -3.8690
C -0.5796 -0.2763 -2.1018
N -3.8088 3.5311 1.8776
H -1.5128 -1.8804 -0.1684
H -1.5489 -0.0011 -1.6930
H 3.5029 -2.0028 3.1717
H 3.3405 -0.3296 0.2913
C -4.0712 3.5959 -0.4890
N -0.8248 -1.1464 -3.2620
H 1.6788 -2.4797 1.6232
C 2.7442 -1.2430 2.9863
H 2.0187 -1.2818 3.7997
C 0.8920 -0.4815 1.5155
C -4.5459 3.8038 0.7984
C 1.6033 -1.3286 -1.6200
H -1.1517 0.6637 1.3364
H -4.6782 3.8345 -1.3516
H -1.5840 -0.7694 -3.8119
N -2.8565 3.0939 -0.7237
H 2.0571 -0.3931 -1.9691
H -5.5373 4.2011 0.9677
C -0.5147 -2.2034 -0.4939
H 3.4912 -2.2634 -1.4102
H 0.0235 -0.9387 2.0021
C 3.0854 -1.3746 0.4983
H 1.1284 0.4127 2.0995
H 1.4186 -1.9402 -2.5039
H 4.0076 -1.8514 0.8386
C 0.4421 0.0546 0.1480
C 2.6233 -2.0787 -0.7735
H -0.0697 0.6524 -2.3881
C -0.7821 2.1921 0.0878
H -0.4984 2.3549 -0.9452
H 1.1987 0.7664 -0.1979
H -0.0128 -2.6280 0.3737
C 0.2443 -0.9706 -1.0002
C -2.5915 3.0481 1.6439
H -1.9629 2.8514 2.5028
H 2.2247 -3.0623 -0.5117
H 3.2279 -0.2648 3.0167
Cl 0.5112 3.1833 1.0220
C -2.1204 2.8194 0.3506

Frequencies (harmonic, cm-1): 20, 24, 40, 52, 75, 84, 101, 142, 147, 178, 187, 191, 214, 238, 256, 261, 279, 288, 299, 306, 330, 355, 364, 391, 401, 418, 438, 458, 478, 534, 536, 584, 612, 624, 644, 674, 704, 726, 739, 780, 808, 835, 862, 869, 883, 890, 915, 930, 944, 962, 966, 990, 994, 1005, 1034, 1044, 1070, 1075, 1079, 1084, 1098, 1104, 1125, 1141, 1147, 1164, 1188, 1193, 1198, 1206, 1224, 1241, 1256, 1263, 1283, 1294, 1301, 1316, 1325, 1341, 1345, 1356, 1366, 1382, 1384, 1394, 1402, 1407, 1410, 1413, 1420, 1424, 1437, 1482, 1490, 1494, 1496, 1503, 1506, 1507, 1507, 1512, 1526, 1527, 1584, 1626, 1660, 2974, 2976, 2996, 3003, 3009, 3020, 3022, 3026, 3027, 3054, 3060, 3071, 3081, 3099, 3104, 3110, 3114, 3156, 3182, 3183, 3199, 3515, 3551, 3597, 3632
Zero-point energy: 10.919 eV
Entropy at 298.15 K (vibrations below 60 cm^-1 counted as 60): 621.9 J/(mol K)
Rotational constants (GHz): 0.418, 0.176, 0.143

C[C@@H]1CCC[C@@H](CNC(=O)O)[C@@H]2N[C@@H](CCOCCO)CC[C@@H]21, C17H32N2O4:

55
C[C@@H]1CCC[C@@H](CNC(=O)O)[C@@H]2N[C@@H](CCOCCO)CC[C@@H]21 C17H32N2O4
C 2.5134 -2.0301 -0.6237
C -1.3643 1.6146 3.2652
H -0.1378 -0.3520 -2.6092
H -2.9630 -0.5762 2.6812
H 1.4984 -2.4152 1.9374
C -1.7640 1.0379 1.9085
H -2.1274 2.3012 3.6320
C 4.0957 1.2765 -0.4003
C -1.7550 -0.9619 -0.7941
O -0.0107 0.3597 -4.8947
H 1.2821 0.3274 -0.5265
H 1.9492 -0.7220 1.7508
H 1.9177 3.2355 0.8858
H -1.2580 -1.9157 -0.9848
H 2.3570 -2.6573 -1.5035
C -1.2115 0.1942 -4.2747
C 1.1940 -1.4658 1.4896
H 3.7926 2.0382 1.5676
C 3.6253 2.3557 0.5355
O 3.4902 0.0646 -0.0119
C 1.1545 -1.6235 -0.0321
H -2.7119 -2.0090 0.8331
H 4.1967 3.2684 0.3477
C -0.5974 0.2448 1.3019
O -2.2675 0.4361 -4.8228
H 0.4607 -2.4419 -0.2433
H 5.1877 1.1961 -0.3643
H -1.9342 1.8846 1.2306
H -0.8649 0.9829 -0.6669
C -3.7176 -0.1309 0.7190
H -3.7878 0.9622 2.5609
C -3.0917 0.3011 2.0380
C -0.1678 -1.0286 2.0280
H 3.0463 -2.6346 0.1124
H -3.7779 0.7252 0.0406
H 2.9477 -0.3884 -1.9418
H -2.9000 -1.1494 -2.6169
H -0.2333 0.6765 -5.7757
N 0.6351 -0.4328 -0.7222
H -0.4204 2.1578 3.2023
H 4.3823 -1.2410 -1.3504
C -2.9860 -1.2936 0.0549
O 2.2400 2.5610 0.2863
H -2.7398 0.5053 -2.0486
H -0.1028 -0.8573 3.1038
H 0.2602 0.9265 1.3840
C -2.2053 -0.4430 -2.1595
H -4.7470 -0.4390 0.9105
H -0.8984 -1.8274 1.8790
C -0.6867 0.0016 -0.2130
H -3.6805 -1.8238 -0.6016
H 3.8007 1.5389 -1.4218
H -1.2472 0.8269 4.0105
N -1.0586 -0.2654 -3.0260
C 3.3891 -0.8757 -1.0666

Frequencies (harmonic, cm-1): 17, 23, 35, 40, 54, 70, 73, 86, 126, 145, 149, 173, 177, 187, 198, 214, 222, 235, 238, 241, 263, 289, 312, 319, 336, 348, 380, 398, 405, 448, 460, 484, 512, 516, 520, 540, 582, 594, 644, 664, 670, 702, 771, 797, 804, 821, 840, 855, 866, 904, 910, 918, 922, 940, 955, 961, 974, 999, 1004, 1022, 1030, 1040, 1050, 1056, 1073, 1088, 1093, 1106, 1111, 1125, 1129, 1133, 1144, 1158, 1162, 1178, 1189, 1199, 1210, 1224, 1237, 1239, 1250, 1265, 1270, 1272, 1278, 1295, 1298, 1314, 1319, 1322, 1328, 1333, 1346, 1349, 1358, 1365, 1368, 1382, 1385, 1390, 1396, 1400, 1402, 1410, 1411, 1416, 1432, 1437, 1441, 1475, 1483, 1486, 1490, 1495, 1500, 1502, 1505, 1505, 1512, 1513, 1518, 1528, 1534, 1579, 1798, 2974, 2982, 2993, 2999, 3005, 3009, 3015, 3019, 3020, 3022, 3027, 3028, 3029, 3033, 3039, 3043, 3046, 3049, 3054, 3066, 3068, 3069, 3073, 3077, 3088, 3092, 3101, 3106, 3461, 3470, 3819, 3856
Zero-point energy: 13.497 eV
Entropy at 298.15 K (vibrations below 60 cm^-1 counted as 60): 679.1 J/(mol K)
Rotational constants (GHz): 0.246, 0.218, 0.148

C[C@@H]1CCC[C@@H](CNC(=O)O)[C@@H]2N[C@H](CCOCCO)CC[C@@H]21, C17H32N2O4:

55
C[C@@H]1CCC[C@@H](CNC(=O)O)[C@@H]2N[C@H](CCOCCO)CC[C@@H]21 C17H32N2O4
H -1.9097 -2.7778 2.5170
H -2.0126 -2.8923 0.7743
H 3.4160 -0.3949 0.7421
H -5.1848 -0.7883 0.6645
N -0.2377 0.7793 0.1590
H -1.6168 2.1387 -1.6938
H -4.3931 1.5349 0.8073
H 2.2931 2.1375 0.6683
H -3.6043 -0.9404 2.5000
C 2.2418 -1.8412 0.8892
H 0.8258 -3.1874 1.2376
H -0.6098 1.6804 -3.0640
H 4.9396 2.4181 -1.5140
H -2.9342 2.0750 -0.0245
H 0.7673 -0.5095 2.4978
H 0.5634 0.7248 0.7784
C 0.9868 2.5497 -1.0239
O 3.1291 1.5105 -1.1062
H -4.1971 -2.5227 2.0594
H 2.8389 3.4333 -0.4039
C 2.3550 2.4509 -0.3811
C -2.0691 -0.5740 -0.8294
H 0.3732 3.2476 -0.4489
H 4.4616 -1.4242 -0.4607
C -2.1206 -2.1989 1.6140
O 4.8690 -0.6078 -0.1361
C -3.3743 1.2531 0.5344
H 6.2418 0.4255 -1.2626
H 4.7833 -0.0692 -2.1429
H -4.3062 -1.9782 -0.2730
O 2.5687 -0.5831 1.2082
H -0.1374 -1.2632 -0.3677
H -1.5086 -0.2227 2.1017
C 5.1600 0.3023 -1.1899
C 0.2427 1.2291 -1.1494
C -4.1797 -1.1508 0.4318
H -2.2586 -1.6322 -1.0342
H 0.9290 0.4875 -1.5877
H -0.9865 -0.6766 -2.6765
H 1.1165 2.9663 -2.0250
C -1.0993 -1.0575 1.5276
H -0.0326 -1.8955 3.1969
C -3.4114 -0.0346 -0.2877
C -3.5648 -1.7012 1.7154
C -0.8445 -0.5560 0.1010
C 0.2128 -1.4094 2.2511
N 1.1163 -2.2642 1.5064
H 4.7203 1.8840 0.1652
O 2.9019 -2.5361 0.1301
C -1.6684 0.0248 -2.1850
H -2.5508 0.1031 -2.8230
H -4.0092 0.1897 -1.1780
C 4.5165 1.6296 -0.8812
H -2.7963 1.1521 1.4486
C -0.9520 1.3618 -2.0770

Frequencies (harmonic, cm-1): 32, 44, 56, 73, 80, 91, 102, 119, 135, 154, 169, 173, 184, 194, 197, 226, 230, 249, 264, 281, 305, 322, 342, 346, 372, 398, 403, 438, 447, 462, 504, 505, 524, 528, 546, 577, 589, 607, 635, 668, 737, 769, 779, 789, 804, 823, 849, 858, 866, 887, 893, 907, 913, 925, 940, 947, 965, 984, 1001, 1006, 1019, 1034, 1047, 1068, 1070, 1088, 1097, 1104, 1106, 1110, 1127, 1140, 1151, 1156, 1162, 1168, 1175, 1194, 1221, 1224, 1238, 1248, 1254, 1264, 1268, 1288, 1296, 1308, 1310, 1324, 1329, 1336, 1342, 1345, 1361, 1366, 1374, 1383, 1384, 1388, 1389, 1391, 1400, 1404, 1411, 1418, 1422, 1426, 1434, 1436, 1455, 1468, 1484, 1485, 1489, 1494, 1495, 1498, 1504, 1504, 1505, 1506, 1507, 1518, 1530, 1537, 1780, 2906, 2946, 2984, 2993, 2994, 3005, 3012, 3014, 3020, 3020, 3024, 3032, 3034, 3039, 3040, 3045, 3047, 3048, 3053, 3059, 3065, 3068, 3081, 3087, 3101, 3122, 3144, 3150, 3356, 3505, 3649, 3692
Zero-point energy: 13.533 eV
Entropy at 298.15 K (vibrations below 60 cm^-1 counted as 60): 652.8 J/(mol K)
Rotational constants (GHz): 0.416, 0.176, 0.139

C[C@@H]1CCCO[C@H]1OC[C@@H]1CCC[C@H](C)O[C@@H]2NC[C@@H](Cl)CS[C@H]12, C18H32ClNO3S:

56
C[C@@H]1CCCO[C@H]1OC[C@@H]1CCC[C@H](C)O[C@@H]2NC[C@@H](Cl)CS[C@H]12 C18H32ClNO3S
H 0.7184 3.6709 1.1950
Cl 0.2791 0.8239 -5.1821
H -1.5812 -2.3244 2.8003
H -2.1365 0.1204 -4.2114
H 4.1665 2.2022 2.3341
C -1.4871 -0.0984 -3.3636
C -2.4423 -3.6309 1.3200
H 1.8469 -0.6115 0.8934
H -4.7837 -2.4051 -0.9219
C 3.3205 2.6600 2.8644
C 2.7978 4.1712 0.9648
C -1.2435 -3.0942 2.0990
H -2.5258 -0.4745 -0.6738
H -4.2950 -4.0830 -0.6675
H 2.5901 5.1965 0.6556
H -0.8575 -3.9111 2.7115
H 2.3767 4.5655 3.0429
C 0.9157 -0.2525 1.3471
C 3.1652 4.1085 2.4419
H 1.1910 0.5343 -2.5043
C 1.2974 3.2434 -0.8355
H -1.1559 -0.6450 1.2928
H -5.1370 -3.2042 0.6204
H -3.2057 -3.9603 2.0289
C 1.5896 3.2875 0.6564
H 3.4948 2.5638 3.9334
H 2.1188 2.7648 -1.3740
H -0.1548 -1.3667 -4.4720
H -1.4374 0.8144 -2.7665
C 1.0526 -0.4503 -2.9534
C -4.4079 -3.1126 -0.1847
C -3.0687 -2.6462 0.3510
H 0.3841 2.6894 -1.0444
H 4.0909 4.6518 2.6376
O 0.7224 1.1160 1.0189
C -0.1040 -0.4212 -3.9334
C -1.8477 -1.1945 -1.1518
H -1.8488 -2.0782 -2.9478
H 0.0795 -3.1724 0.3972
H 1.9676 -0.7133 -3.4817
C 1.8499 1.8969 1.2081
O 2.1364 1.9273 2.5919
O -2.1590 -2.4982 -0.7414
H 3.6474 3.8271 0.3647
H -2.1448 -4.5090 0.7405
H -0.2794 0.2332 -0.8678
H 0.8184 -2.5911 1.8676
H 2.7149 1.4426 0.6886
S 0.8554 -1.6789 -1.6447
H -3.1937 -1.6781 0.8472
N -2.0860 -1.1661 -2.5802
C -0.0894 -2.5297 1.2620
H 0.9894 -0.3699 2.4297
C -0.4314 -0.8327 -0.6882
C -0.2589 -1.0586 0.8184
H 1.1854 4.2515 -1.2338

Frequencies (harmonic, cm-1): 15, 24, 35, 52, 56, 78, 90, 125, 129, 140, 174, 182, 195, 210, 218, 224, 224, 237, 244, 252, 273, 278, 294, 326, 337, 345, 366, 373, 392, 401, 410, 431, 458, 466, 490, 507, 533, 540, 573, 587, 638, 645, 710, 740, 748, 805, 811, 843, 849, 871, 874, 888, 891, 896, 908, 919, 929, 944, 954, 983, 1002, 1006, 1024, 1031, 1037, 1059, 1061, 1081, 1107, 1114, 1125, 1127, 1132, 1139, 1143, 1146, 1161, 1168, 1170, 1175, 1191, 1205, 1207, 1224, 1232, 1256, 1258, 1264, 1270, 1276, 1278, 1301, 1306, 1309, 1315, 1321, 1331, 1334, 1345, 1356, 1360, 1370, 1380, 1385, 1385, 1391, 1392, 1399, 1402, 1405, 1408, 1409, 1415, 1418, 1422, 1443, 1466, 1476, 1484, 1490, 1493, 1494, 1496, 1499, 1502, 1504, 1508, 1510, 1511, 1518, 2895, 2970, 2979, 3001, 3008, 3010, 3013, 3018, 3026, 3027, 3028, 3038, 3042, 3043, 3045, 3052, 3066, 3067, 3074, 3076, 3077, 3080, 3084, 3092, 3096, 3100, 3112, 3119, 3120, 3123, 3126, 3542
Zero-point energy: 13.465 eV
Entropy at 298.15 K (vibrations below 60 cm^-1 counted as 60): 684.4 J/(mol K)
Rotational constants (GHz): 0.227, 0.142, 0.098

C[C@@H]1CCCO[C@H]1OC[C@H]1CCC[C@H](C)O[C@@H]2NC[C@@H](Cl)CS[C@@H]12, C18H32ClNO3S:

56
C[C@@H]1CCCO[C@H]1OC[C@H]1CCC[C@H](C)O[C@@H]2NC[C@@H](Cl)CS[C@@H]12 C18H32ClNO3S
C 0.1123 0.1953 2.3504
H 0.5222 4.1685 -2.3396
H 3.0685 -4.7039 -2.2592
C 2.1574 -4.1989 -1.9372
C 0.5175 0.1144 -0.2763
H -0.9804 5.4628 -0.8836
C 1.1503 -1.2612 -0.5669
H -2.1158 1.8613 -1.9729
H 3.0070 -2.2912 -2.3669
O -0.4850 2.8402 -1.2121
C 2.1255 -4.1843 -0.4117
H -4.1130 1.9030 0.4420
O -1.6563 1.2633 -0.0703
Cl 0.8213 -5.2409 -2.5410
H 2.2359 -1.1317 -0.5799
C -1.7678 2.2737 -1.0077
H -4.8482 3.4558 0.0217
C 0.8643 0.7084 1.1016
C -0.5102 3.8541 -2.2054
N 0.9009 -3.7042 0.1977
H 1.8952 -2.7701 4.7910
H 1.9052 -0.1285 3.4968
C -0.9936 0.0882 -0.5212
C -2.8016 4.4754 -1.4837
H 3.1930 -2.2511 3.7072
C -1.4036 5.0030 -1.7788
S 0.6807 -1.7995 -2.2366
H -3.4434 5.2639 -1.0878
H -0.2606 1.0654 2.8911
H -0.1890 -2.1384 0.8712
H 0.9418 0.8010 -1.0099
H 2.3142 -5.2042 -0.0737
H 0.4421 -0.6817 4.2951
H 2.9524 -3.5695 -0.0488
H -4.5057 2.2731 -1.2387
H -0.8676 3.4310 -3.1537
C 0.9491 -0.6328 3.3279
C -4.1371 2.6956 -0.3015
H -1.4297 5.7616 -2.5629
H 0.2964 -2.6292 2.8550
C 1.2289 -2.0555 2.8717
C 0.8327 -2.3009 0.5225
H 0.6636 1.7743 1.0048
H 1.9391 0.6015 1.2568
H -0.7834 -0.3646 2.0721
C -2.7591 3.3068 -0.4999
H -2.3669 3.6590 0.4586
H 2.3692 -3.7909 3.4217
O 1.7575 -2.0157 1.5463
C 2.0989 -2.8446 -2.6190
C 2.2325 -2.7639 3.7547
H -1.2009 -0.0596 -1.5853
H 2.0801 -2.9847 -3.6987
H -3.2634 4.1318 -2.4159
H -1.4641 -0.7330 0.0202
H 0.0908 -3.9979 -0.3313

Frequencies (harmonic, cm-1): 17, 24, 37, 52, 66, 75, 94, 105, 135, 149, 157, 173, 184, 195, 205, 215, 241, 245, 264, 269, 294, 304, 311, 344, 352, 353, 372, 386, 404, 408, 431, 439, 447, 483, 513, 554, 559, 577, 582, 591, 596, 633, 671, 718, 749, 790, 797, 844, 848, 866, 868, 878, 891, 902, 911, 918, 939, 944, 955, 972, 978, 1003, 1018, 1027, 1030, 1045, 1057, 1062, 1069, 1079, 1112, 1120, 1125, 1131, 1138, 1143, 1159, 1170, 1172, 1180, 1191, 1194, 1206, 1232, 1239, 1246, 1250, 1258, 1270, 1278, 1289, 1298, 1306, 1309, 1324, 1330, 1333, 1339, 1344, 1351, 1368, 1370, 1375, 1378, 1383, 1396, 1399, 1402, 1406, 1407, 1409, 1415, 1419, 1424, 1427, 1443, 1449, 1481, 1484, 1489, 1493, 1494, 1495, 1496, 1502, 1505, 1507, 1510, 1512, 1515, 2902, 2980, 3010, 3011, 3019, 3022, 3031, 3032, 3036, 3040, 3040, 3040, 3040, 3040, 3049, 3056, 3067, 3068, 3073, 3075, 3078, 3085, 3091, 3091, 3101, 3102, 3109, 3111, 3119, 3129, 3136, 3548
Zero-point energy: 13.476 eV
Entropy at 298.15 K (vibrations below 60 cm^-1 counted as 60): 681.4 J/(mol K)
Rotational constants (GHz): 0.301, 0.113, 0.092